# Tautomeric equilibria, computed (isolated molecules, 298.15 K, ±1.6 kJ/mol)

| tautomer A | tautomer B | ΔH (A to B) (kJ/mol) | ΔG (A to B) (kJ/mol) | B at equilibrium (%) |
| --- | --- | --- | --- | --- |
| C#CC1CC(C2CC2)OC1=O | C#CC1=C(O)OC(C2CC2)C1 | 66.9 | 65.9 | <1 |
| O=CCNCS | OC=CNCS | 19.5 | 20.8 | <1 |